A molecule relaxed and distorted: computed positions (Å); atoms in the order of the SMILES, hydrogens last

# O=C(/C=C/C1CC1)CBr

1.832 eV higher:
O1: at (-0.022, 1.139, -2.731)
C2: at (0.416, 0.376, -1.997)
C3: at (0.117, 0.039, -0.611)
C4: at (-0.691, 0.794, 0.021)
C5: at (-1.169, 0.630, 1.450)
C6: at (-0.116, 0.331, 2.462)
C7: at (-1.071, -0.710, 1.974)
C8: at (1.454, -0.574, -2.706)
Br9: at (3.116, -0.524, -1.745)
H10: at (0.590, -0.752, -0.179)
H11: at (-1.252, 1.669, -0.514)
H12: at (-1.942, 1.343, 1.762)
H13: at (0.930, 0.130, 2.048)
H14: at (-0.076, 0.682, 3.348)
H15: at (-1.957, -0.936, 2.746)
H16: at (-0.871, -1.518, 1.388)
H17: at (1.119, -1.583, -2.732)
H18: at (1.580, -0.205, -3.791)

Relaxed:
O1: at (-0.093, 1.219, -2.716)
C2: at (0.423, 0.325, -2.075)
C3: at (0.115, 0.046, -0.660)
C4: at (-0.770, 0.802, 0.005)
C5: at (-1.152, 0.638, 1.415)
C6: at (-0.089, 0.266, 2.430)
C7: at (-1.127, -0.733, 2.053)
C8: at (1.413, -0.596, -2.758)
Br9: at (3.120, -0.580, -1.830)
H10: at (0.636, -0.779, -0.189)
H11: at (-1.230, 1.615, -0.546)
H12: at (-1.923, 1.309, 1.763)
H13: at (0.909, 0.136, 2.038)
H14: at (-0.150, 0.728, 3.403)
H15: at (-1.904, -0.957, 2.767)
H16: at (-0.838, -1.553, 1.413)
H17: at (1.071, -1.628, -2.740)
H18: at (1.591, -0.258, -3.772)